# Bonds broken and formed, calculated (gas phase, 298.15 K, bond dissociation enthalpies in kcal/mol, ±0.7 kcal/mol)

CP(C)(=O)c1cccc(-c2ccc(C#N)cc2)c1 + chloromethane (CCl) -> methane (C) + CP(C)(=O)c1cc(-c2ccc(C#N)cc2)ccc1Cl
Broken: H-C in CP(C)(=O)c1cccc(-c2ccc(C#N)cc2)c1 111.9, C-Cl in chloromethane (CCl) 83.6
Formed: H-C in methane (C) 104.7, C-Cl in CP(C)(=O)c1cc(-c2ccc(C#N)cc2)ccc1Cl 95.4
ΔH = 195.5 - 200.1 = -4.6 kcal/mol